Calculated positions (Å), a relaxed molecule. Atoms in the order of the SMILES, hydrogens last

CN(Cc1ccncc1)[N+](=O)[O-]:

atom x y z
C1 1.48 -1.09 -1.46
N2 0.74 -1.68 -0.36
C3 0.66 -0.92 0.89
C4 -0.07 0.39 0.75
C5 -1.46 0.47 0.86
C6 -2.08 1.70 0.68
N7 -1.42 2.83 0.40
C8 -0.09 2.75 0.30
C9 0.62 1.57 0.47
N10 -0.43 -2.31 -0.73
O11 -0.55 -2.58 -1.92
O12 -1.23 -2.59 0.15
H13 1.73 -1.86 -2.18
H14 0.92 -0.30 -1.96
H15 2.39 -0.68 -1.04
H16 1.69 -0.75 1.19
H17 0.19 -1.56 1.64
H18 -2.04 -0.41 1.08
H19 -3.15 1.78 0.76
H20 0.42 3.67 0.08
H21 1.70 1.57 0.39